**Electron affinities of radicals (calculated, isolated molecules, 298.15 K, machine-learned potential, ±0.5 kcal/mol)**

| radical | anion | electron affinity (kcal/mol) |
| --- | --- | --- |
| [O]C(=O)c1nccnn1 | O=C([O-])c1nccnn1 | 90.5 |